Proton affinity by substituent (calculated, gas phase, 298.15 K, from a machine-learned potential, ±2 kJ/mol)

substituent	molecule	product	proton affinity (kJ/mol)
nitro	NCc1cncc([N+](=O)[O-])c1	NCc1c[nH+]cc([N+](=O)[O-])c1	902.1
cyano	N#Cc1cncc(CN)c1	N#Cc1c[nH+]cc(CN)c1	903.1
trifluoromethyl	NCc1cncc(C(F)(F)F)c1	NCc1c[nH+]cc(C(F)(F)F)c1	920.5
methylsulfonyl	CS(=O)(=O)c1cncc(CN)c1	CS(=O)(=O)c1c[nH+]cc(CN)c1	923.0
fluoro	NCc1cncc(F)c1	NCc1c[nH+]cc(F)c1	929.6
formyl	NCc1cncc(C=O)c1	NCc1c[nH+]cc(C=O)c1	930.9
chloro	NCc1cncc(Cl)c1	NCc1c[nH+]cc(Cl)c1	933.0
bromo	NCc1cncc(Br)c1	NCc1c[nH+]cc(Br)c1	934.7
carboxy	NCc1cncc(C(=O)O)c1	NCc1c[nH+]cc(C(=O)O)c1	939.3
acetyl	CC(=O)c1cncc(CN)c1	CC(=O)c1c[nH+]cc(CN)c1	944.7
carbamoyl	NCc1cncc(C(N)=O)c1	NCc1c[nH+]cc(C(N)=O)c1	945.5
ethynyl	C#Cc1cncc(CN)c1	C#Cc1c[nH+]cc(CN)c1	947.3
mercapto	NCc1cncc(S)c1	NCc1c[nH+]cc(S)c1	948.8
methoxycarbonyl	COC(=O)c1cncc(CN)c1	COC(=O)c1c[nH+]cc(CN)c1	949.9
hydroxy	NCc1cncc(O)c1	NCc1c[nH+]cc(O)c1	955.0
H	3-aminomethylpyridine (NCc1cccnc1)	NCc1ccc[nH+]c1	955.8
acetoxy	CC(=O)Oc1cncc(CN)c1	CC(=O)Oc1c[nH+]cc(CN)c1	958.4
vinyl	C=Cc1cncc(CN)c1	C=Cc1c[nH+]cc(CN)c1	961.9
methylthio	CSc1cncc(CN)c1	CSc1c[nH+]cc(CN)c1	962.4
methoxy	COc1cncc(CN)c1	COc1c[nH+]cc(CN)c1	965.6
methyl	Cc1cncc(CN)c1	Cc1c[nH+]cc(CN)c1	967.7
phenyl	NCc1cncc(-c2ccccc2)c1	NCc1c[nH+]cc(-c2ccccc2)c1	969.9
ethyl	CCc1cncc(CN)c1	CCc1c[nH+]cc(CN)c1	970.4
cyclopropyl	NCc1cncc(C2CC2)c1	NCc1c[nH+]cc(C2CC2)c1	971.3
acetamido	CC(=O)Nc1cncc(CN)c1	CC(=O)Nc1c[nH+]cc(CN)c1	972.2
isopropyl	CC(C)c1cncc(CN)c1	CC(C)c1c[nH+]cc(CN)c1	972.8
hydroxymethyl	NCc1cncc(CO)c1	NCc1c[nH+]cc(CO)c1	973.6
amino	NCc1cncc(N)c1	NCc1c[nH+]cc(N)c1	975.6
benzyl	NCc1cncc(Cc2ccccc2)c1	NCc1c[nH+]cc(Cc2ccccc2)c1	977.7
tert-butyl	CC(C)(C)c1cncc(CN)c1	CC(C)(C)c1c[nH+]cc(CN)c1	977.9
aminomethyl	NCc1cncc(CN)c1	NCc1c[nH+]cc(CN)c1	979.6
dimethylamino	CN(C)c1cncc(CN)c1	CN(C)c1c[nH+]cc(CN)c1	993.6